Conformers, calculated (isolated molecules, atoms numbered as in the SMILES, hydrogens last, machine-learned potential, ±0.4 kJ/mol)

C=C(C)COC(=O)OCOC(C)=O:

conformer: shape, energy above the lowest (kJ/mol)
- 1: C1-C2-C4-O5 -124°; C2-C4-O5-C6 -173°; C4-O5-C6-O7 0°; O5-C6-O8-C9 177°; C6-O8-C9-O10 -82°, 0.00
- 2: C1-C2-C4-O5 117°; C2-C4-O5-C6 -87°; C4-O5-C6-O7 -5°; O5-C6-O8-C9 175°; C6-O8-C9-O10 -81°, 0.24
- 3: C1-C2-C4-O5 -123°; C2-C4-O5-C6 -174°; C4-O5-C6-O7 0°; O5-C6-O8-C9 177°; C6-O8-C9-O10 -80°, 3.38
- 4: C1-C2-C4-O5 -118°; C2-C4-O5-C6 88°; C4-O5-C6-O7 5°; O5-C6-O8-C9 -176°; C6-O8-C9-O10 81°, 3.65
- 5: C1-C2-C4-O5 -124°; C2-C4-O5-C6 -177°; C4-O5-C6-O7 -1°; O5-C6-O8-C9 -179°; C6-O8-C9-O10 179°, 4.33

N#C[C@](O)(CC1CCC1)c1ccc(N)cc1:

- 1: C2-C3-O4-H17 71°; C2-C3-C5-C6 -63°; C3-C5-C6-C7 -79°; C2-C3-C10-C11 12°; C12-C13-N14-H29 -156°, 0.00
- 2: C2-C3-O4-H17 67°; C2-C3-C5-C6 -66°; C3-C5-C6-C7 178°; C2-C3-C10-C11 -167°; C12-C13-N14-H29 26°, 1.18
- 3: C2-C3-O4-H17 70°; C2-C3-C5-C6 58°; C3-C5-C6-C7 74°; C2-C3-C10-C11 19°; C12-C13-N14-H29 26°, 3.42
- 4: C2-C3-O4-H17 63°; C2-C3-C5-C6 -176°; C3-C5-C6-C7 -173°; C2-C3-C10-C11 42°; C12-C13-N14-H29 26°, 4.73
- 5: C2-C3-O4-H17 65°; C2-C3-C5-C6 -179°; C3-C5-C6-C7 -71°; C2-C3-C10-C11 -148°; C12-C13-N14-H29 -157°, 5.22

O=C=C(Cc1ccc(F)cc1)c1ccco1:

- 1: C2-C3-C4-C5 -116°; C3-C4-C5-C6 41°; C2-C3-C12-C13 176°, 0.00
- 2: C2-C3-C4-C5 -115°; C3-C4-C5-C6 -144°; C2-C3-C12-C13 178°, 0.02
- 3: C2-C3-C4-C5 89°; C3-C4-C5-C6 -135°; C2-C3-C12-C13 178°, 5.47

CC1CCC(=O)CC1:

- 1: differs in other angles, 0.00
- 2: differs in other angles, 6.02
- 3: differs in other angles, 15.60